Conformers of ON[C@]1(C(F)(F)F)C[C@H]2[C@H](/C(Cl)=C\c3cnsn3)CC[C@@H]21, calculated (isolated molecules, atoms numbered as in the SMILES, hydrogens last, machine-learned potential, ±0.4 kJ/mol)

| conformer | shape | relative energy (kJ/mol) |
| --- | --- | --- |
| 1 | H22-O1-N2-C3 127°; O1-N2-C3-C4 64°; N2-C3-C4-F5 171°; C9-C10-C11-Cl12 -49°; C11-C13-C14-C15 -172° | 0.00 |
| 2 | H22-O1-N2-C3 -123°; O1-N2-C3-C4 -58°; N2-C3-C4-F5 -47°; C9-C10-C11-Cl12 -42°; C11-C13-C14-C15 -168° | 0.04 |
| 3 | H22-O1-N2-C3 -124°; O1-N2-C3-C4 -61°; N2-C3-C4-F5 -50°; C9-C10-C11-Cl12 -57°; C11-C13-C14-C15 176° | 0.17 |
| 4 | H22-O1-N2-C3 126°; O1-N2-C3-C4 65°; N2-C3-C4-F5 -67°; C9-C10-C11-Cl12 -56°; C11-C13-C14-C15 172° | 0.39 |